# Calculated conformers of C=CCOC(=O)CN (isolated molecules, atoms numbered as in the SMILES, hydrogens last, from a machine-learned potential, ±0.1 kcal/mol)

| conformer | shape | energy above the lowest (kcal/mol) |
| --- | --- | --- |
| 1 | C1-C2-C3-O4 124°; C2-C3-O4-C5 179°; C3-O4-C5-O6 0°; O4-C5-C7-N8 -179°; C5-C7-N8-H16 -58° | 0.00 |
| 2 | C1-C2-C3-O4 -117°; C2-C3-O4-C5 86°; C3-O4-C5-O6 4°; O4-C5-C7-N8 -173°; C5-C7-N8-H16 63° | 0.08 |
| 3 | C1-C2-C3-O4 117°; C2-C3-O4-C5 79°; C3-O4-C5-O6 1°; O4-C5-C7-N8 -161°; C5-C7-N8-H16 -156° | 1.02 |
| 4 | C1-C2-C3-O4 126°; C2-C3-O4-C5 178°; C3-O4-C5-O6 -1°; O4-C5-C7-N8 161°; C5-C7-N8-H16 155° | 1.17 |
| 5 | C1-C2-C3-O4 0°; C2-C3-O4-C5 180°; C3-O4-C5-O6 1°; O4-C5-C7-N8 -161°; C5-C7-N8-H16 -36° | 1.23 |